Isomers (calculated, isolated molecules, 298.15 K):

C6H10FNO3 (±0.2 kcal/mol)

isomer: ΔH relative to the lowest isomer listed (kcal/mol)
- CO/C(CF)=N/COC(C)=O: 0.0
- CO/C(CF)=N\COC(C)=O: 4.1

C10H15NO2S (±0.2 kcal/mol)

- C[S@](=O)[C@@H](CN)COc1ccccc1: 0.0
- C[S@](=O)[C@H](CN)COc1ccccc1: 1.0

C12H11N7O3S (±0.3 kcal/mol)

- Cc1cncnc1/C=N/c1c[nH]cc1S(=O)(=O)Nc1ncno1: 0.0
- Cc1cncnc1/C=N\c1c[nH]cc1S(=O)(=O)Nc1ncno1: 4.3

C11H13ClO2 (±0.6 kcal/mol)

- CC(=O)O[C@H](CCl)Cc1ccccc1: 0.0
- CC(=O)O[C@H](Cl)CCc1ccccc1: 0.2
- CC(=O)O[C@H](CCCl)c1ccccc1: 0.6
- CC(=O)OCC[C@H](Cl)c1ccccc1: 1.4
- CC(=O)C[C@H](O)Cc1ccc(Cl)cc1: 8.5
- Cc1ccc([C@H](O)C(=O)CCCl)cc1: 10.7
- Cc1ccc([C@H](O)CC(=O)CCl)cc1: 13.4
- C=C(C)C(O)(O)Cc1ccc(Cl)cc1: 16.1
- C=CCCC(O)(O)c1ccc(Cl)cc1: 19.3
- COc1ccc(CC(=O)CCCl)cc1: 21.7
- OC(O)(CC1CC1)c1ccc(Cl)cc1: 25.1
- COCC[C@H](C=O)c1ccc(Cl)cc1: 29.5

C14H13N3O3 (±0.9 kcal/mol)

- CC(=O)[C@H](N)c1ccc(OC(=O)c2cccnn2)cc1: 0.0
- CC(=O)ONc1ccc(/C(O)=N/c2cccnc2)cc1: 2.4
- O=Cc1ccc(N(CCO)C(=O)c2cccnn2)cc1: 4.3
- O=C(c1ccc2cncnc2c1)[C@H]1OCC[C@@H]1/C=N\O: 20.1
- O=[N+]([O-])CCOc1cccc(/N=C/c2ccncc2)c1: 55.3
- C(#C[C@H]1COCC[C@@H]2c3conc3C[C@@H]12)c1ncon1: 89.1

C10H18O5S (±0.3 kcal/mol)

- CC[C@]1([C@H](CO)C(=O)OC)OCSC[C@@H]1O: 0.0
- CC[C@]1([C@@H](CO)C(=O)OC)OCSC[C@@H]1O: 2.0
- CC[C@]1([C@@H](CO)C(=O)OC)OCSC[C@H]1O: 2.3
- CC[C@]1([C@H](CO)C(=O)OC)OCSC[C@H]1O: 3.0